A relaxed molecule, calculated positions (Å). Atoms in no particular order

{"atoms": ["C", "H", "H", "C", "C", "H", "H", "H", "H", "O", "H", "H", "C", "C", "H", "H", "H", "Si", "H"],
 "positions": [[1.442, -0.819, 0.317], [-0.241, -1.384, 1.56], [0.502, -0.954, -3.045], [-1.939, 1.059, 0.063], [0.446, -0.538, 1.452], [2.099, -1.639, 0.621], [2.082, 0.05, 0.146], [1.667, 0.228, -2.232], [-1.192, 1.26, 2.661], [-1.535, 1.216, -1.297], [-2.572, 1.921, 0.287], [0.097, -2.05, -0.92], [0.992, -0.613, -2.144], [0.783, -1.209, -0.968], [0.994, -0.482, 2.397], [0.37, 2.175, 1.065], [-0.87, 0.55, -1.493], [-0.551, 1.051, 1.342], [-2.578, 0.176, 0.186]]}

Bonds of each atom but hydrogen, with their lengths:
C1: C5 1.536, H6 1.094, H7 1.093, C14 1.496
C4: O10 1.427, H11 1.093, Si18 1.887, H19 1.097
C5: C1 1.536, H2 1.095, H15 1.094, Si18 1.879
O10: C4 1.427, H17 0.961
C13: H3 1.081, H8 1.082, C14 1.335
C14: C1 1.496, H12 1.086, C13 1.335
Si18: C4 1.887, C5 1.879, H9 1.481, H16 1.479

Double bond: C13=C14

SMILES: C=CCC[SiH2]CO

Atoms in the order of the SMILES: C13, C14, C1, C5, Si18, C4, O10